# Tautomeric equilibria (computed, gas phase, 298.15 K, from a machine-learned potential, ±0.5 kcal/mol)

tautomer A,tautomer B,ΔH (A to B) (kcal/mol),ΔG (A to B) (kcal/mol),B at equilibrium (%)
C=C1NC=CN1C(F)C(N)=O,Cc1nccn1C(F)C(N)=O,-25.9,-26.0,>99
Cc1nccn1C(F)=C(N)O,Cc1nccn1C(F)C(N)=O,-23.9,-23.6,>99
Cc1nccn1C(F)C(=N)O,Cc1nccn1C(F)C(N)=O,-11.9,-12.2,>99
C=C1NC=CN1C(F)=C(N)O,Cc1nccn1C(F)C(N)=O,-47.6,-48.0,>99
O=[N+]([O-])c1ccc(C=CC(O)=[N+]([O-])O)cc1,O=[N+]([O-])c1ccc(C=CC(O)[N+](=O)[O-])cc1,-2.6,-2.7,99
OC=CC=C(O)CCO,O=CCCC(=O)CCO,-15.5,-16.3,>99
O=CCC=C(O)CCO,O=CCCC(=O)CCO,-11.9,-12.4,>99
O=C(CC=CO)CCO,O=CCCC(=O)CCO,-7.2,-7.8,>99
O=CCCC(O)=CCO,O=CCCC(=O)CCO,-11.7,-11.7,>99
N=C(O)c1cc(O)ccn1,NC(=O)c1cc(O)ccn1,-13.9,-14.2,>99
NC(=O)c1cc(=O)cc[nH]1,NC(=O)c1cc(O)ccn1,-5.0,-4.5,>99
N=C(O)C1=NC=CC(=O)C1,NC(=O)c1cc(O)ccn1,-31.2,-30.9,>99
N=C(O)c1cc(=O)cc[nH]1,NC(=O)c1cc(O)ccn1,-19.5,-19.6,>99
NC(O)=C1CSC1C(=O)Nc1cnoc1F,NC(=O)C1CSC1C(=O)Nc1cnoc1F,-19.5,-19.9,>99
N=C(O)C1CSC1=C(O)Nc1cnoc1F,NC(=O)C1CSC1C(=O)Nc1cnoc1F,-37.6,-37.8,>99
NC(=O)C1CSC1C(O)=Nc1cnoc1F,NC(=O)C1CSC1C(=O)Nc1cnoc1F,-12.0,-12.5,>99
NC(=O)C1CSC1=C(O)Nc1cnoc1F,NC(=O)C1CSC1C(=O)Nc1cnoc1F,-24.0,-23.8,>99
O=C(O)C1C=CC2=NC([N+](=O)[O-])=NC2=C1,O=C(O)c1ccc2nc([N+](=O)[O-])[nH]c2c1,-39.9,-39.4,>99
O=C(O)c1ccc2[nH]c([N+](=O)[O-])nc2c1,O=C(O)c1ccc2nc([N+](=O)[O-])[nH]c2c1,0.2,0.2,41
O=[N+]([O-])C1=Nc2cc(=C(O)O)ccc2=N1,O=C(O)c1ccc2nc([N+](=O)[O-])[nH]c2c1,-40.9,-40.6,>99
[O-][N+](O)=CC=CC(O)=CC(F)(F)F,O=C(C=CC[N+](=O)[O-])CC(F)(F)F,-11.0,-11.2,>99
O=C(CC=C[N+](=O)[O-])CC(F)(F)F,O=C(C=CC[N+](=O)[O-])CC(F)(F)F,-1.3,-1.7,94
O=[N+]([O-])C=CCC(O)=CC(F)(F)F,O=C(C=CC[N+](=O)[O-])CC(F)(F)F,-9.0,-9.1,>99
O=[N+]([O-])CC=CC(O)=CC(F)(F)F,O=C(C=CC[N+](=O)[O-])CC(F)(F)F,-6.3,-6.2,>99
CC(C)(C)C=C(O)N=[N+]=[N-],CC(C)(C)CC(=O)N=[N+]=[N-],-22.1,-22.0,>99
C=C(O)Nc1csc([N+](=O)[O-])n1,CC(=O)Nc1csc([N+](=O)[O-])n1,-25.6,-26.1,>99
CC(O)=Nc1csc([N+](=O)[O-])n1,CC(=O)Nc1csc([N+](=O)[O-])n1,-7.5,-8.4,>99
CC(C)CN=C(O)OCBr,CC(C)CNC(=O)OCBr,-21.6,-21.4,>99
CN(C)CSC=[N+]([O-])O,CN(C)CSC[N+](=O)[O-],-10.3,-10.3,>99